# Conformers, computed (isolated molecules, atoms numbered as in the SMILES, hydrogens last, machine-learned potential, ±0.4 kJ/mol)

## C=C[C@@H](COC)C[C@H](C=C)[C@H]1CO1

conformer: shape | relative energy (kJ/mol)
- 1: C1-C2-C3-C4 -17°; C2-C3-C4-O5 -172°; C3-C4-O5-C6 180°; C2-C3-C7-C8 60°; C3-C7-C8-C9 178° | 0.0
- 2: C1-C2-C3-C4 130°; C2-C3-C4-O5 -62°; C3-C4-O5-C6 179°; C2-C3-C7-C8 67°; C3-C7-C8-C9 -172° | 0.6
- 3: C1-C2-C3-C4 120°; C2-C3-C4-O5 69°; C3-C4-O5-C6 -179°; C2-C3-C7-C8 -180°; C3-C7-C8-C9 -59° | 0.6
- 4: C1-C2-C3-C4 -2°; C2-C3-C4-O5 178°; C3-C4-O5-C6 -177°; C2-C3-C7-C8 -66°; C3-C7-C8-C9 -81° | 1.7
- 5: C1-C2-C3-C4 120°; C2-C3-C4-O5 175°; C3-C4-O5-C6 -178°; C2-C3-C7-C8 -58°; C3-C7-C8-C9 -70° | 3.6

## C=C[C@@H](COC)C[C@@H](C=C)OC

- 1: C1-C2-C3-C4 122°; C2-C3-C4-O5 68°; C3-C4-O5-C6 -179°; C2-C3-C7-C8 -174°; C3-C7-C8-C9 -176° | 0.0
- 2: C1-C2-C3-C4 114°; C2-C3-C4-O5 62°; C3-C4-O5-C6 -178°; C2-C3-C7-C8 59°; C3-C7-C8-C9 57° | 6.0
- 3: C1-C2-C3-C4 116°; C2-C3-C4-O5 -175°; C3-C4-O5-C6 178°; C2-C3-C7-C8 162°; C3-C7-C8-C9 176° | 7.3
- 4: C1-C2-C3-C4 -121°; C2-C3-C4-O5 -162°; C3-C4-O5-C6 74°; C2-C3-C7-C8 177°; C3-C7-C8-C9 -179° | 7.9
- 5: C1-C2-C3-C4 107°; C2-C3-C4-O5 176°; C3-C4-O5-C6 70°; C2-C3-C7-C8 57°; C3-C7-C8-C9 161° | 8.8